## Vibrations of O=C1[C@H](C2CCC2)CC[C@@H]1F, C9H13FO (computed, gas phase, harmonic)

Vibrational wavenumbers, cm⁻¹: 39, 65, 116, 130, 184, 242, 272, 351, 367, 398, 493, 579, 600, 643, 668, 766, 788, 841, 865, 912, 935, 939, 958, 973, 987, 1030, 1038, 1085, 1102, 1115, 1152, 1184, 1192, 1204, 1213, 1245, 1258, 1262, 1273, 1280, 1293, 1299, 1324, 1328, 1344, 1390, 1394, 1483, 1490, 1500, 1512, 1517, 1810, 3033, 3034, 3051, 3052, 3064, 3068, 3070, 3072, 3109, 3114, 3128, 3132, 3140
Zero-point energy: 129.4 kcal/mol
Entropy at 298.15 K (vibrations below 60 cm^-1 counted as 60): 417.7 J/(mol K)
Rotational constants (GHz): 2.054, 0.731, 0.619